Geometry, computed (isolated molecules, Å, at the energy minimum):

10
C3BrF3N2S
C 0.1926 -0.1382 -0.1617
N -0.7338 0.4871 0.6189
F 1.9566 -0.0301 -1.6994
S -0.8249 -2.0194 0.8842
F 1.7732 1.5787 -0.2789
F 0.3695 1.4118 -1.9025
C 1.0910 0.7129 -1.0269
C -1.3772 -0.4423 1.2615
N 0.3016 -1.4422 -0.1639
Br -2.7485 -0.1183 2.4686

Structure: FC(F)(F)c1nsc(Br)n1

20
C7H4F3N3OS2
S -2.2044 -1.2996 -2.8267
H 1.0017 -0.7779 0.3259
H -2.4819 -1.0133 -0.4001
C -0.2454 0.4153 2.2794
F 2.3245 -0.6095 -2.0118
C 0.2346 -0.0537 0.0504
F 1.5448 1.2871 -2.6633
N -1.1474 0.5265 3.2983
C -0.4998 -0.4772 -1.1806
F 1.7734 -0.3220 -4.0766
H -0.9432 1.0697 5.3187
O -0.7313 0.0423 1.0964
S 1.1847 1.0947 4.0628
N -0.7492 -0.9097 -3.4649
C -0.4837 0.9005 4.3575
C -1.7959 -0.9172 -1.2248
N 1.0254 0.6691 2.4775
C 0.0382 -0.4968 -2.4959
C 1.4295 -0.0384 -2.8333
H 0.7255 0.9101 -0.0890

Structure: FC(F)(F)c1nscc1COc1ncsn1

39
C12H19F3N4S
H 0.5899 2.1644 -1.4052
F -1.7710 1.2363 -2.1923
C 1.4037 -1.8364 -1.5585
C 0.7946 0.3573 -0.2475
F -3.4057 2.5938 -1.8497
F -3.7925 0.4965 -2.1505
C -2.8386 1.1399 -0.1044
C -1.9984 1.8823 0.7757
C 1.2610 -3.1365 0.6606
H 2.7202 -3.4008 -0.8694
H -0.5146 -1.9593 0.3471
H 0.3691 -2.1873 -1.6102
C -1.0529 2.9980 0.4215
H 2.4827 0.0079 -1.4885
H -0.2700 -0.4213 2.2379
H 1.2356 -1.1991 2.7196
C 0.1612 -2.2114 1.1678
C 1.4356 -0.3114 -1.4646
H 1.8493 -2.0983 -2.5198
H -1.2392 3.3065 -0.6133
H 0.8627 3.4940 0.8011
H -0.4502 -2.7604 1.8881
H -0.2781 0.1239 -0.2370
C 2.1604 -2.5678 -0.4402
C 0.6209 -0.9376 1.8552
H 1.5575 0.7984 1.5548
H 1.8823 -3.4515 1.5028
S -3.2055 0.2755 2.0590
H 2.8875 -1.8856 -0.0035
C -2.9616 1.3568 -1.5875
H -1.2976 3.8395 1.0685
H 0.7787 -4.0407 0.2791
H 2.0348 2.0755 -0.3964
H 0.9570 0.0984 -2.3594
N -3.5644 0.2066 0.4804
C 0.9623 1.8680 -0.4178
N 0.3411 2.6436 0.6521
N -2.1304 1.4882 2.0326
N 1.4224 -0.0462 1.0119

Structure: FC(F)(F)c1nsnc1CNC[C@H]1CCCCCCN1

10
C3ClF3N2S
N 1.4378 0.7851 0.0483
C 0.2763 0.1724 -0.0175
F -0.2385 1.4231 -1.9263
C -0.7063 0.4911 -1.1121
S 2.2133 0.1864 1.3435
Cl -1.3175 -1.7347 1.2155
F -0.9752 -0.5981 -1.8356
N 1.0895 -0.8717 1.8577
F -1.8589 0.9265 -0.5982
C 0.0795 -0.7801 1.0248

Structure: FC(F)(F)c1nsnc1Cl

21
C8H8F3NO
C -0.9090 0.4651 0.9359
H -2.2637 0.0080 -1.3900
F 1.7338 -2.7440 2.1470
H -1.6458 -0.3026 1.1813
C 1.6535 -1.4110 2.0833
F 2.8346 -0.9356 2.4933
H 2.1693 -0.9890 -2.3196
C 0.4869 -0.0785 -1.1508
C -1.5317 1.4903 -0.0144
H -0.9053 2.3827 -0.0602
C 0.2683 -0.1731 0.2653
H -2.1731 1.6396 -2.0683
H -0.6190 0.9340 1.8741
C 1.6145 -0.7883 -1.4231
C -1.6639 0.9273 -1.4223
H -2.5121 1.7901 0.3538
C 1.2940 -0.9349 0.7250
H -0.3520 0.3660 -2.9297
F 0.7305 -1.0165 2.9659
N -0.3324 0.6907 -1.9763
O 2.1226 -1.3203 -0.2700

Structure: FC(F)(F)c1occ2c1CCCN2